Proton affinities (calculated, isolated molecules, 298.15 K, machine-learned potential, ±2 kJ/mol)

**O=C(O)CC=CC(=O)CC1CC1**

ion formed                 atom  proton affinity (kJ/mol)
O=C(O)CC=CC(=[OH+])CC1CC1  O     879.9

**O=C(O)CC=CC(=O)CCl**

ion formed              atom  proton affinity (kJ/mol)
O=C(O)CC=CC(=[OH+])CCl  O     867.6
O=C(C=CCC(O)=[OH+])CCl  O     803.9

**O=C(O)CC=CC(=O)CO**

ion formed              atom  proton affinity (kJ/mol)
O=C(O)CC=CC(=[OH+])CO   O     861.5
O=C(O)CC=CC(=O)C[OH2+]  O     818.9